Computed geometry (gas phase, Å, at the energy minimum):

17
C6H9FO
C 3.2635 0.1088 0.8772
H 3.9628 0.5108 1.6035
O 1.9705 0.4947 1.2825
F -0.5875 -0.3880 2.0937
H -2.9120 -0.6793 -2.7593
C -0.3663 0.3766 0.9561
H -0.3692 1.4200 1.2727
C 0.9922 0.0307 0.3912
C -2.2825 -0.0829 -0.8395
H 1.0994 0.5037 -0.5921
C -1.4255 0.1272 -0.0183
H 3.3578 -0.9805 0.8495
H 1.0542 -1.0558 0.2626
C -3.3352 -0.3410 -1.8157
H -3.9163 0.5596 -2.0027
H -4.0090 -1.1121 -1.4479
H 3.5031 0.5075 -0.1135

Structure: CC#C[C@@H](F)COC

18
C7H9OP
C -0.3747 1.5351 -0.4171
C 1.9197 0.5730 2.6049
O -1.7739 -0.3759 -0.9101
H 2.6764 -0.1702 2.8187
C 0.8938 0.3142 1.7903
H 2.0236 1.5391 3.0820
C -1.6942 -1.6100 -1.4814
H 0.8110 -0.6590 1.3185
H -1.1769 2.2004 -0.7405
H 0.5649 1.9677 -0.7591
P -0.3499 1.5923 1.4479
C 0.3128 -0.6605 -1.6395
C -0.5395 0.1938 -1.0164
H -1.4955 0.7842 1.6268
H 1.3491 -0.4701 -1.8557
C -0.4435 -1.8397 -1.9441
H -0.1023 -2.7295 -2.4419
H -2.6010 -2.1848 -1.4834

Structure: C=C[P@@H]Cc1ccco1

25
C8H14ClNO
H 0.2723 2.1521 0.7648
H 0.9631 0.6692 1.3720
H -1.8829 0.9878 0.2976
H -0.7559 -2.4538 -0.7222
H -0.0322 1.1161 -1.4764
H -3.3288 -1.0951 0.3867
C -2.6081 -1.5227 1.0858
C -0.7616 -1.3698 -0.6023
H 2.4298 1.0791 -2.1080
C 0.6182 -0.8236 -0.9175
C 0.2399 1.0687 0.6576
H -0.5151 -1.4322 1.5210
C 0.6814 0.6957 -0.7579
C -1.1489 0.5288 0.9686
H -1.4694 -0.9678 -1.3334
H 1.3714 -1.2864 -0.2797
C 2.0379 1.2273 -1.1058
H -1.4356 0.8032 1.9854
C -1.2136 -0.9852 0.8044
N 2.7259 1.8420 -0.2292
H 4.3686 2.6963 -0.0261
H -2.6436 -2.6072 0.9824
O 3.9556 2.2501 -0.7681
H -2.9292 -1.2676 2.0954
Cl 1.0605 -1.3050 -2.5952

Structure: C[C@@H]1CC[C@@H](/C=N/O)[C@H](Cl)C1

25
C8H14ClNO
H -0.4970 1.3844 1.2140
H -2.0409 2.4878 -2.0021
H -2.2644 2.4665 -0.2529
H -0.3229 -1.1389 1.2677
O 1.2184 -2.0528 2.8139
H 1.5822 -2.5359 3.5586
H -2.0704 -0.0410 -0.2519
Cl 2.5020 0.2786 -0.6034
C -1.3050 -0.0056 -1.0354
H -0.9852 3.4500 -0.9664
H 1.6864 -2.8176 -0.2578
C 0.2143 1.3853 0.3800
H -1.8296 -0.0624 -1.9910
C 1.1422 0.2006 0.5843
C 0.3935 -1.1255 0.4408
H 1.6262 0.2446 1.5557
C -1.5159 2.5014 -1.0470
N 1.7226 -2.7824 1.7201
H 0.7869 2.3113 0.4439
C -0.5614 1.3232 -0.9322
H 0.1607 1.3745 -1.7519
H -0.9305 -2.1322 -0.9176
C -0.3684 -1.1977 -0.8793
H 0.3471 -1.2180 -1.7050
C 1.3090 -2.2984 0.6146

Structure: C[C@@H]1CC[C@@H](/C=N\O)[C@@H](Cl)C1

23
C10H10O3
C -0.4561 1.2763 -1.4167
H 1.8904 -3.7403 1.2123
H 0.4282 -2.4326 2.7192
H 1.3193 1.8742 -0.2858
H -0.1930 0.4963 -2.1247
H 2.0219 -0.4382 -1.5059
C 0.7749 -2.0008 1.7912
C -1.8298 1.1149 -0.8011
O -0.3642 1.8988 0.8558
C -1.6669 1.8610 0.5106
O -2.5425 2.3696 1.1491
O -2.8680 1.6469 -1.5745
H -3.5270 1.9876 -0.9591
H -2.0149 0.0622 -0.5546
C 2.0466 -2.1670 -0.2418
C 0.3952 -0.7038 1.4525
C 0.4328 1.2553 -0.1647
C 1.6668 -0.8760 -0.5811
H -0.2316 -0.1315 2.1209
C 0.8334 -0.1373 0.2604
C 1.5968 -2.7350 0.9468
H 2.6923 -2.7283 -0.9020
H -0.4044 2.2479 -1.9069

Structure: O=C1O[C@@H](c2ccccc2)C[C@@H]1O

23
C10H10O3
O 0.7430 1.6979 -0.3286
C 1.1312 -3.0489 -0.1375
C 0.8497 -0.6592 1.2595
C 0.5736 -0.7002 -0.1059
O -2.5194 2.9607 -0.1726
C -1.4684 2.3040 -0.8209
H 0.7529 0.2739 1.7973
H 1.4894 -1.7680 2.9766
H 1.7312 -3.8968 1.7399
C -0.1188 2.7297 -0.2726
O 0.1507 3.8078 0.1747
H -2.1709 3.8083 0.1275
H -2.0614 0.2321 -1.2644
H -1.4666 2.5261 -1.8961
C 1.2684 -1.8073 1.9195
H 0.5196 -1.9279 -1.8638
C 1.4060 -3.0050 1.2236
H 1.2431 -3.9733 -0.6858
H 0.2828 0.4331 -1.8867
C -1.4248 0.8070 -0.5980
C 0.0621 0.5127 -0.8204
C 0.7220 -1.8965 -0.8007
H -1.6955 0.5899 0.4354

Structure: O=C1O[C@@H](c2ccccc2)C[C@H]1O